## Conformers of O[C@H](F)Cc1ncc(/C=C/c2ccncc2)o1, computed (gas phase, atoms numbered as in the SMILES, hydrogens last, machine-learned potential, ±0.004 eV)

conformer,shape,ΔE (eV)
1,H18-O1-C2-F3 76°; O1-C2-C4-C5 56°; C2-C4-C5-N6 -37°; C7-C8-C9-C10 -179°; C9-C10-C11-C12 180°; hydrogen bond O1-H···N6 1.97 Å,0.000
2,H18-O1-C2-F3 76°; O1-C2-C4-C5 57°; C2-C4-C5-N6 -41°; C7-C8-C9-C10 -11°; C9-C10-C11-C12 -6°; hydrogen bond O1-H···N6 1.98 Å,0.071
3,H18-O1-C2-F3 73°; O1-C2-C4-C5 65°; C2-C4-C5-N6 121°; C7-C8-C9-C10 179°; C9-C10-C11-C12 7°,0.134